Conformers (calculated, gas phase, atoms numbered as in the SMILES, hydrogens last, ±0.4 kJ/mol):

C[C@@H]1C=C1c1ccc(N)cc1:

conformer: shape | energy above the lowest (kJ/mol)
1: C3-C4-C5-C6 1°; C7-C8-N9-H19 -157° | 0.00
2: C3-C4-C5-C6 -180°; C7-C8-N9-H19 -157° | 0.00

CS[C@H]1C=C[C@@H](Oc2ccccc2)C=C1:

1: C1-S2-C3-C4 -63°; C5-C6-O7-C8 -77°; C6-O7-C8-C9 -2° | 0.00
2: C1-S2-C3-C4 -64°; C5-C6-O7-C8 -158°; C6-O7-C8-C9 0° | 0.01
3: C1-S2-C3-C4 -64°; C5-C6-O7-C8 64°; C6-O7-C8-C9 92° | 2.78
4: C1-S2-C3-C4 -64°; C5-C6-O7-C8 65°; C6-O7-C8-C9 -180° | 8.58
5: C1-S2-C3-C4 72°; C5-C6-O7-C8 66°; C6-O7-C8-C9 177° | 13.97

C#Cc1nnc(/C=N/O/C=N/O)s1:

1: N5-C6-C7-N8 180°; C7-N8-O9-C10 -180°; N8-O9-C10-N11 180°; C10-N11-O12-H17 180° | 0.00
2: N5-C6-C7-N8 180°; C7-N8-O9-C10 180°; N8-O9-C10-N11 0°; C10-N11-O12-H17 -180° | 5.19
3: N5-C6-C7-N8 0°; C7-N8-O9-C10 -180°; N8-O9-C10-N11 -180°; C10-N11-O12-H17 -180° | 19.86
4: N5-C6-C7-N8 1°; C7-N8-O9-C10 -180°; N8-O9-C10-N11 0°; C10-N11-O12-H17 -180° | 29.85

C#Cc1nnc(/C=N/O/C=N\O)s1:

1: N5-C6-C7-N8 -179°; C7-N8-O9-C10 -179°; N8-O9-C10-N11 180°; C10-N11-O12-H17 -180° | 0.00
2: N5-C6-C7-N8 -180°; C7-N8-O9-C10 168°; N8-O9-C10-N11 -56°; C10-N11-O12-H17 -178° | 19.50
3: N5-C6-C7-N8 1°; C7-N8-O9-C10 -180°; N8-O9-C10-N11 -179°; C10-N11-O12-H17 -180° | 19.67

O=C(/C=C/CS)CC(F)(F)F:

1: O1-C2-C3-C4 179°; C3-C4-C5-S6 117°; C4-C5-S6-H16 -60°; O1-C2-C7-C8 93°; C2-C7-C8-F9 -56° | 0.00
2: O1-C2-C3-C4 -2°; C3-C4-C5-S6 115°; C4-C5-S6-H16 -57°; O1-C2-C7-C8 108°; C2-C7-C8-F9 64° | 0.91
3: O1-C2-C3-C4 3°; C3-C4-C5-S6 117°; C4-C5-S6-H16 -59°; O1-C2-C7-C8 -110°; C2-C7-C8-F9 -65° | 1.13
4: O1-C2-C3-C4 -180°; C3-C4-C5-S6 117°; C4-C5-S6-H16 -61°; O1-C2-C7-C8 0°; C2-C7-C8-F9 -61° | 1.59
5: O1-C2-C3-C4 -179°; C3-C4-C5-S6 116°; C4-C5-S6-H16 71°; O1-C2-C7-C8 92°; C2-C7-C8-F9 -177° | 4.46

O=C(/C=C\CS)CC(F)(F)F:

1: O1-C2-C3-C4 -19°; C3-C4-C5-S6 95°; C4-C5-S6-H16 -71°; O1-C2-C7-C8 113°; C2-C7-C8-F9 -173° | 0.00
2: O1-C2-C3-C4 -16°; C3-C4-C5-S6 94°; C4-C5-S6-H16 -71°; O1-C2-C7-C8 -100°; C2-C7-C8-F9 176° | 0.98
3: O1-C2-C3-C4 -17°; C3-C4-C5-S6 94°; C4-C5-S6-H16 -72°; O1-C2-C7-C8 1°; C2-C7-C8-F9 61° | 2.44
4: O1-C2-C3-C4 14°; C3-C4-C5-S6 119°; C4-C5-S6-H16 -65°; O1-C2-C7-C8 -111°; C2-C7-C8-F9 -67° | 3.27
5: O1-C2-C3-C4 8°; C3-C4-C5-S6 114°; C4-C5-S6-H16 -65°; O1-C2-C7-C8 -108°; C2-C7-C8-F9 53° | 3.28